## Vibrations (computed, gas phase, harmonic)

### CN(/C=C\C=O)Cc1ccc([N+](=O)[O-])cc1, C11H12N2O3

Vibrational wavenumbers, cm⁻¹: 10, 21, 44, 57, 67, 91, 141, 168, 185, 222, 254, 282, 297, 363, 401, 416, 438, 453, 517, 531, 549, 639, 658, 705, 753, 758, 802, 817, 851, 864, 877, 920, 967, 975, 983, 992, 998, 1029, 1036, 1116, 1122, 1133, 1153, 1198, 1206, 1232, 1255, 1302, 1338, 1350, 1386, 1400, 1429, 1446, 1452, 1464, 1472, 1489, 1514, 1535, 1540, 1585, 1628, 1651, 1657, 1718, 2942, 3027, 3028, 3091, 3147, 3156, 3158, 3183, 3188, 3205, 3235, 3236
Zero-point energy: 577 kJ/mol
Entropy at 298.15 K (vibrations below 60 cm^-1 counted as 60): 522.7 J/(mol K)
Rotational constants (GHz): 1.137, 0.257, 0.233

### COC/C=N\CSC, C5H11NOS

Vibrational wavenumbers, cm⁻¹: 37, 71, 72, 100, 154, 161, 218, 236, 299, 344, 438, 496, 617, 704, 749, 852, 914, 972, 982, 1009, 1033, 1066, 1093, 1178, 1189, 1234, 1248, 1270, 1291, 1356, 1359, 1413, 1472, 1478, 1494, 1496, 1501, 1503, 1520, 1711, 2966, 2998, 3004, 3032, 3052, 3055, 3105, 3128, 3142, 3148, 3158
Zero-point energy: 419 kJ/mol
Entropy at 298.15 K (vibrations below 60 cm^-1 counted as 60): 424.9 J/(mol K)
Rotational constants (GHz): 3.781, 0.714, 0.660

### O=S(=O)([C@H]1CCNC1)[C@@]12NCC[C@@]1(CNc1cccnc1)CCO2, C16H24N4O3S

Vibrational wavenumbers, cm⁻¹: 18, 27, 42, 52, 66, 82, 108, 135, 143, 171, 177, 214, 223, 230, 249, 260, 272, 296, 311, 331, 335, 366, 397, 400, 418, 446, 493, 519, 534, 562, 587, 605, 615, 639, 663, 668, 716, 717, 720, 725, 746, 805, 812, 831, 837, 852, 877, 880, 901, 910, 920, 927, 931, 933, 942, 953, 962, 968, 978, 984, 1002, 1008, 1017, 1031, 1049, 1066, 1093, 1113, 1130, 1133, 1142, 1158, 1164, 1172, 1196, 1202, 1207, 1213, 1220, 1241, 1252, 1258, 1264, 1268, 1277, 1286, 1310, 1317, 1322, 1326, 1331, 1341, 1348, 1350, 1368, 1370, 1377, 1389, 1411, 1444, 1448, 1489, 1496, 1497, 1498, 1507, 1510, 1515, 1516, 1522, 1532, 1534, 1625, 1640, 2994, 3048, 3049, 3057, 3069, 3074, 3077, 3085, 3088, 3119, 3124, 3128, 3128, 3131, 3140, 3142, 3145, 3169, 3182, 3197, 3210, 3503, 3525, 3541
Zero-point energy: 1070 kJ/mol
Entropy at 298.15 K (vibrations below 60 cm^-1 counted as 60): 626.4 J/(mol K)
Rotational constants (GHz): 0.583, 0.113, 0.109

### CC(C)(C)c1cc(B(O)O)nc2c1CCCC2, C13H20BNO2

Vibrational wavenumbers, cm⁻¹: 47, 60, 74, 93, 104, 152, 164, 186, 217, 222, 258, 285, 294, 302, 335, 354, 360, 384, 395, 422, 466, 470, 498, 527, 547, 567, 588, 607, 641, 698, 709, 730, 775, 794, 848, 881, 905, 909, 921, 928, 947, 952, 963, 996, 1020, 1028, 1051, 1054, 1078, 1097, 1108, 1158, 1164, 1187, 1214, 1226, 1233, 1243, 1268, 1283, 1301, 1305, 1347, 1374, 1378, 1390, 1398, 1402, 1409, 1426, 1435, 1455, 1475, 1480, 1491, 1493, 1496, 1498, 1505, 1511, 1512, 1520, 1535, 1574, 1632, 3020, 3024, 3028, 3032, 3034, 3036, 3041, 3083, 3086, 3095, 3103, 3105, 3113, 3119, 3126, 3146, 3164, 3234, 3743, 3860
Zero-point energy: 840 kJ/mol
Entropy at 298.15 K (vibrations below 60 cm^-1 counted as 60): 535.5 J/(mol K)
Rotational constants (GHz): 0.539, 0.400, 0.244

### NS(=O)(=O)c1cnc(NC(=O)[C@H]2Cc3snnc32)nc1CF, C10H9FN6O3S2

Vibrational wavenumbers, cm⁻¹: 12, 25, 60, 72, 79, 86, 98, 118, 126, 169, 192, 205, 218, 256, 270, 279, 309, 317, 366, 386, 416, 442, 448, 479, 486, 505, 528, 533, 550, 592, 595, 629, 654, 660, 694, 704, 716, 740, 757, 798, 816, 859, 882, 898, 951, 986, 1001, 1012, 1033, 1054, 1067, 1099, 1111, 1114, 1163, 1206, 1212, 1226, 1236, 1243, 1257, 1260, 1284, 1345, 1360, 1362, 1386, 1414, 1429, 1468, 1479, 1501, 1503, 1535, 1596, 1607, 1623, 1761, 3098, 3100, 3126, 3169, 3171, 3207, 3532, 3597, 3652
Zero-point energy: 554 kJ/mol
Entropy at 298.15 K (vibrations below 60 cm^-1 counted as 60): 600.4 J/(mol K)
Rotational constants (GHz): 0.446, 0.137, 0.120